Proton affinities, computed (isolated molecules, 298.15 K, machine-learned potential, ±0.4 kcal/mol)

O=[N+]([O-])CN=C=S:

ion formed,atom,proton affinity (kcal/mol)
O=[N+]([O-])C[NH+]=C=S,N,180.6
O=[N+]([O-])CN=C=[SH+],S,174.9

OCCCN=C=S:

ion formed,atom,proton affinity (kcal/mol)
OCCC[NH+]=C=S,N,204.9
OCCCN=C=[SH+],S,195.2

OCCN=C=S:

ion formed,atom,proton affinity (kcal/mol)
OCC[NH+]=C=S,N,197.3
OCCN=C=[SH+],S,192.6
[OH2+]CCN=C=S,O,187.6

OCN=C=S:

ion formed,atom,proton affinity (kcal/mol)
OC[NH+]=C=S,N,191.3
OCN=C=[SH+],S,186.2
[OH2+]CN=C=S,O,176.6

S=C=NCBr:

ion formed,atom,proton affinity (kcal/mol)
S=C=[NH+]CBr,N,185.9
[SH+]=C=NCBr,S,181.9

S=C=NCC1CC1:

ion formed,atom,proton affinity (kcal/mol)
S=C=[NH+]CC1CC1,N,195.9
[SH+]=C=NCC1CC1,S,193.2